Tautomeric equilibria (computed, isolated molecules, 298.15 K, from a machine-learned potential, ±0.4 kcal/mol)

{"tautomer_a": "N=C(O)COCC(N)=O", "tautomer_b": "NC(=O)COCC(N)=O", "delta_h_a_to_b_kcal_per_mol": -11.8, "delta_g_a_to_b_kcal_per_mol": -12.2, "b_at_equilibrium": ">99"}
{"tautomer_a": "N=C(O)COC=C(N)O", "tautomer_b": "NC(=O)COCC(N)=O", "delta_h_a_to_b_kcal_per_mol": -35.6, "delta_g_a_to_b_kcal_per_mol": -35.9, "b_at_equilibrium": ">99"}
{"tautomer_a": "NC(O)=COC=C(N)O", "tautomer_b": "NC(=O)COCC(N)=O", "delta_h_a_to_b_kcal_per_mol": -48.8, "delta_g_a_to_b_kcal_per_mol": -48.9, "b_at_equilibrium": ">99"}
{"tautomer_a": "NC(=O)COC=C(N)O", "tautomer_b": "NC(=O)COCC(N)=O", "delta_h_a_to_b_kcal_per_mol": -23.5, "delta_g_a_to_b_kcal_per_mol": -24.3, "b_at_equilibrium": ">99"}